**Bracelet cut from gold, Au42, computed**

Root-mean-square spreads of the atoms along three axes (Å): as cut 7.2 × 5.9 × 1.1, relaxed 3.6 × 3.1 × 1.5

Energy released: 36.2 eV, error not measured